Calculated reaction enthalpies from bond strengths (gas phase, 298.15 K, bond dissociation enthalpies in kcal/mol, from a machine-learned potential, ±0.5 kcal/mol)

COc1ccc(C=CO)cc1 + hydrogen fluoride, F → COc1ccc(C=CF)cc1 + water, O
Broken: C-O in COc1ccc(C=CO)cc1 109.0, F-H in hydrogen fluoride, F 136.3
Formed: C-F in COc1ccc(C=CF)cc1 123.5, O-H in water, O 118.6
ΔH = 245.3 - 242.1 = 3.2 kcal/mol

N#CC=CO + hydrogen fluoride, F → N#CC=CF + water, O
Broken: C-O in N#CC=CO 115.5, F-H in hydrogen fluoride, F 136.3
Formed: C-F in N#CC=CF 125.1, O-H in water, O 118.6
ΔH = 251.8 - 243.7 = 8.1 kcal/mol

NC(=O)C=CO + hydrogen, [H][H] → C=CC(N)=O + water, O
Broken: C-O in NC(=O)C=CO 119.6, H-H in hydrogen, [H][H] 104.1
Formed: C-H in C=CC(N)=O 110.9, O-H in water, O 118.6
ΔH = 223.7 - 229.5 = -5.8 kcal/mol

OC=CCc1ccccc1 + hydrogen peroxide, OO → OC(O)=CCc1ccccc1 + water, O
Broken: C-H in OC=CCc1ccccc1 109.8, O-O in hydrogen peroxide, OO 50.1
Formed: C-O in OC(O)=CCc1ccccc1 113.3, H-O in water, O 118.6
ΔH = 159.9 - 231.9 = -72.0 kcal/mol